## Calculated conformers (isolated molecules, atoms numbered as in the SMILES, hydrogens last, ±0.1 kcal/mol)

### CC(=O)Oc1cccc(NCCl)c1

{"conformer": "1", "shape": "C1-C2-O4-C5 179°; C2-O4-C5-C6 130°; C8-C9-N10-C11 175°; C9-N10-C11-Cl12 -70°", "energy_above_the_lowest_kcal_per_mol": 0.00}
{"conformer": "2", "shape": "C1-C2-O4-C5 -179°; C2-O4-C5-C6 123°; C8-C9-N10-C11 10°; C9-N10-C11-Cl12 69°", "energy_above_the_lowest_kcal_per_mol": 0.42}
{"conformer": "3", "shape": "C1-C2-O4-C5 180°; C2-O4-C5-C6 60°; C8-C9-N10-C11 -172°; C9-N10-C11-Cl12 68°", "energy_above_the_lowest_kcal_per_mol": 0.46}
{"conformer": "4", "shape": "C1-C2-O4-C5 -178°; C2-O4-C5-C6 62°; C8-C9-N10-C11 10°; C9-N10-C11-Cl12 68°", "energy_above_the_lowest_kcal_per_mol": 0.53}
{"conformer": "5", "shape": "C1-C2-O4-C5 -180°; C2-O4-C5-C6 -62°; C8-C9-N10-C11 9°; C9-N10-C11-Cl12 69°", "energy_above_the_lowest_kcal_per_mol": 0.61}

### CC(=O)Oc1cccc(NCF)c1

{"conformer": "1", "shape": "C1-C2-O4-C5 179°; C2-O4-C5-C6 125°; C8-C9-N10-C11 -178°; C9-N10-C11-F12 -70°", "energy_above_the_lowest_kcal_per_mol": 0.00}
{"conformer": "2", "shape": "C1-C2-O4-C5 179°; C2-O4-C5-C6 -127°; C8-C9-N10-C11 2°; C9-N10-C11-F12 69°", "energy_above_the_lowest_kcal_per_mol": 0.29}
{"conformer": "3", "shape": "C1-C2-O4-C5 -179°; C2-O4-C5-C6 61°; C8-C9-N10-C11 -180°; C9-N10-C11-F12 69°", "energy_above_the_lowest_kcal_per_mol": 0.43}
{"conformer": "4", "shape": "C1-C2-O4-C5 180°; C2-O4-C5-C6 -64°; C8-C9-N10-C11 2°; C9-N10-C11-F12 69°", "energy_above_the_lowest_kcal_per_mol": 0.53}

### CC(=O)Oc1cccc(NCN(C)C)c1

{"conformer": "1", "shape": "C1-C2-O4-C5 179°; C2-O4-C5-C6 -126°; C8-C9-N10-C11 155°; C9-N10-C11-N12 85°; N10-C11-N12-C13 -171°", "energy_above_the_lowest_kcal_per_mol": 0.00}
{"conformer": "2", "shape": "C1-C2-O4-C5 -179°; C2-O4-C5-C6 65°; C8-C9-N10-C11 -156°; C9-N10-C11-N12 -83°; N10-C11-N12-C13 -64°", "energy_above_the_lowest_kcal_per_mol": 0.46}
{"conformer": "3", "shape": "C1-C2-O4-C5 180°; C2-O4-C5-C6 124°; C8-C9-N10-C11 -151°; C9-N10-C11-N12 79°; N10-C11-N12-C13 63°", "energy_above_the_lowest_kcal_per_mol": 0.74}
{"conformer": "4", "shape": "C1-C2-O4-C5 180°; C2-O4-C5-C6 61°; C8-C9-N10-C11 -25°; C9-N10-C11-N12 83°; N10-C11-N12-C13 -173°", "energy_above_the_lowest_kcal_per_mol": 0.78}
{"conformer": "5", "shape": "C1-C2-O4-C5 178°; C2-O4-C5-C6 -63°; C8-C9-N10-C11 -10°; C9-N10-C11-N12 -62°; N10-C11-N12-C13 -62°", "energy_above_the_lowest_kcal_per_mol": 1.29}

### CC(=O)c1cccc(NCC2CC2)c1

{"conformer": "1", "shape": "C1-C2-C4-C5 -1°; C7-C8-N9-C10 -165°; C8-N9-C10-C11 174°; N9-C10-C11-C12 -152°", "energy_above_the_lowest_kcal_per_mol": 0.00}
{"conformer": "2", "shape": "C1-C2-C4-C5 -2°; C7-C8-N9-C10 -19°; C8-N9-C10-C11 -174°; N9-C10-C11-C12 82°", "energy_above_the_lowest_kcal_per_mol": 0.25}
{"conformer": "3", "shape": "C1-C2-C4-C5 -3°; C7-C8-N9-C10 -161°; C8-N9-C10-C11 66°; N9-C10-C11-C12 83°", "energy_above_the_lowest_kcal_per_mol": 0.61}
{"conformer": "4", "shape": "C1-C2-C4-C5 -180°; C7-C8-N9-C10 163°; C8-N9-C10-C11 -172°; N9-C10-C11-C12 82°", "energy_above_the_lowest_kcal_per_mol": 0.72}
{"conformer": "5", "shape": "C1-C2-C4-C5 -2°; C7-C8-N9-C10 -166°; C8-N9-C10-C11 170°; N9-C10-C11-C12 149°", "energy_above_the_lowest_kcal_per_mol": 0.74}

### CC(=O)c1cccc(NCC=O)c1

{"conformer": "1", "shape": "C1-C2-C4-C5 1°; C7-C8-N9-C10 -164°; C8-N9-C10-C11 161°; N9-C10-C11-O12 -6°", "energy_above_the_lowest_kcal_per_mol": 0.00}
{"conformer": "2", "shape": "C1-C2-C4-C5 0°; C7-C8-N9-C10 19°; C8-N9-C10-C11 160°; N9-C10-C11-O12 -6°", "energy_above_the_lowest_kcal_per_mol": 0.79}
{"conformer": "3", "shape": "C1-C2-C4-C5 180°; C7-C8-N9-C10 19°; C8-N9-C10-C11 161°; N9-C10-C11-O12 -7°", "energy_above_the_lowest_kcal_per_mol": 1.08}
{"conformer": "4", "shape": "C1-C2-C4-C5 177°; C7-C8-N9-C10 162°; C8-N9-C10-C11 -161°; N9-C10-C11-O12 6°", "energy_above_the_lowest_kcal_per_mol": 1.18}

### CC(=O)c1cccc(NCCO)c1

{"conformer": "1", "shape": "C1-C2-C4-C5 0°; C7-C8-N9-C10 163°; C8-N9-C10-C11 92°; N9-C10-C11-O12 58°; C10-C11-O12-H25 -54°", "energy_above_the_lowest_kcal_per_mol": 0.00}
{"conformer": "2", "shape": "C1-C2-C4-C5 -4°; C7-C8-N9-C10 -159°; C8-N9-C10-C11 68°; N9-C10-C11-O12 63°; C10-C11-O12-H25 -169°", "energy_above_the_lowest_kcal_per_mol": 0.23}
{"conformer": "3", "shape": "C1-C2-C4-C5 2°; C7-C8-N9-C10 21°; C8-N9-C10-C11 176°; N9-C10-C11-O12 -59°; C10-C11-O12-H25 173°", "energy_above_the_lowest_kcal_per_mol": 0.27}
{"conformer": "4", "shape": "C1-C2-C4-C5 -2°; C7-C8-N9-C10 -20°; C8-N9-C10-C11 92°; N9-C10-C11-O12 58°; C10-C11-O12-H25 -52°", "energy_above_the_lowest_kcal_per_mol": 0.29}
{"conformer": "5", "shape": "C1-C2-C4-C5 -2°; C7-C8-N9-C10 -20°; C8-N9-C10-C11 -173°; N9-C10-C11-O12 57°; C10-C11-O12-H25 70°", "energy_above_the_lowest_kcal_per_mol": 0.40}